**Conformers, calculated (isolated molecules, atoms numbered as in the SMILES, hydrogens last, machine-learned potential, ±0.1 kcal/mol)**

O=C[C@@H]1C[C@H](O)CCC1=O:

conformer: shape, energy above the lowest (kcal/mol)
1: O1-C2-C3-C4 1°; C4-C5-O6-H16 23°; hydrogen bond O6-H···O1 2.09 Å, 0.00
2: O1-C2-C3-C4 139°; C4-C5-O6-H16 -174°, 1.56
3: O1-C2-C3-C4 -3°; C4-C5-O6-H16 -58°, 2.36
4: O1-C2-C3-C4 -5°; C4-C5-O6-H16 -180°, 2.42
5: O1-C2-C3-C4 -107°; C4-C5-O6-H16 -65°, 3.05

O=C[C@@H]1C[C@@H](S)CCC1=O:

1: O1-C2-C3-C4 -5°; C4-C5-S6-H16 -60°, 0.00
2: O1-C2-C3-C4 4°; C4-C5-S6-H16 64°, 0.10
3: O1-C2-C3-C4 -3°; C4-C5-S6-H16 -178°, 0.23
4: O1-C2-C3-C4 3°; C4-C5-S6-H16 -178°, 0.45
5: O1-C2-C3-C4 115°; C4-C5-S6-H16 63°, 0.73

O=C[C@@H]1C[C@H](S)CCC1=O:

1: O1-C2-C3-C4 -4°; C4-C5-S6-H16 -61°, 0.00
2: O1-C2-C3-C4 -5°; C4-C5-S6-H16 -180°, 0.35
3: O1-C2-C3-C4 -20°; C4-C5-S6-H16 43°, 1.15
4: O1-C2-C3-C4 -33°; C4-C5-S6-H16 49°, 2.56
5: O1-C2-C3-C4 -8°; C4-C5-S6-H16 173°, 2.99